## Geometry (calculated, isolated molecules, Å, at the energy minimum)

26
C7H17NSi
C -1.3387 0.2103 2.3827
H 1.2139 -1.3256 -2.5583
H 1.6496 -2.3297 -1.1759
H -2.6847 -0.8843 -1.0773
H 3.0182 0.1683 0.9764
H -3.2596 0.6549 1.8383
H 2.1114 1.9052 -1.4391
C 1.7212 -1.3240 -1.5929
H -1.3136 1.0690 3.0393
H 0.5229 1.6678 -2.1611
C 1.9648 -0.0438 1.1665
H 0.6676 2.4071 -0.5657
H -0.8135 -0.6628 2.7447
H 1.5891 0.7156 1.8533
H -1.7236 0.3917 -1.8250
H -1.2724 -1.2957 -2.0539
Si 0.9899 -0.0566 -0.4291
C -1.4325 0.4319 0.9263
N -2.5946 -0.0907 1.6698
C 1.0762 1.6367 -1.2215
C -0.8063 -0.5081 -0.0690
H 1.9066 -1.0089 1.6726
H 2.7767 -1.1145 -1.7742
H -1.5044 1.4671 0.6061
H -0.7957 -1.4996 0.3994
C -1.6686 -0.5814 -1.3323
SMILES: C[C@H]([C@@H]1CN1)[Si](C)(C)C

31
C11H16N2O2
H -0.7584 -1.2522 0.8071
C -1.3979 -1.4018 -1.6533
C 2.5591 0.7844 0.5245
H -1.9339 -1.7330 -3.7462
C 0.7630 0.8371 2.0113
O 3.3028 -0.3903 0.8850
C -2.1968 0.1889 1.4812
N -1.5467 -0.3184 -0.8304
C -2.1352 0.6994 -1.5359
C -1.0769 -0.2436 0.5466
H -1.8646 0.1439 2.5174
H 2.6963 1.5293 2.4182
H -3.0581 -0.4654 1.3637
H -0.9243 -2.2961 -1.2894
C -1.9035 -1.0812 -2.8908
C -2.3714 0.2566 -2.8163
H -2.5105 1.2112 1.2704
H 1.2502 0.5273 -1.2612
C 2.8510 -1.3992 0.0251
H 0.8880 -0.1462 2.4816
N 2.0305 1.4760 1.6604
H 3.0196 -2.3703 0.4812
H -2.3480 1.6477 -1.0750
H 3.2010 1.4313 -0.0722
H -0.1608 1.6745 0.2813
H -2.8343 0.8272 -3.6022
H 3.3527 -1.3298 -0.9489
C 0.1300 0.6805 0.6309
O 1.4716 -1.1899 -0.1252
C 1.3169 0.2247 -0.2158
H 0.1885 1.4774 2.6770
SMILES: C[C@H]([C@H]1CN[C@H]2OCO[C@@H]12)n1cccc1

31
C11H16N2O2
N 1.1310 1.8299 -1.3811
H 0.2061 -1.4180 -3.5996
H -1.0636 -0.3014 -4.2164
C -0.0120 -0.2275 -1.2175
H 0.3597 -1.1428 -0.7567
H -0.6412 2.5729 1.9235
H -1.6556 0.6408 -0.1456
H -1.1667 -3.6691 2.2626
C 1.0727 0.5469 -2.0082
N 0.0861 -0.7256 1.6184
C -0.6716 1.5221 2.2046
H 2.0520 0.0694 -2.0338
O -1.0069 -0.5318 -2.1911
H 1.5470 -3.5542 2.3429
H -0.9292 2.3332 -1.6798
H -0.2044 1.4127 3.1813
C -0.2158 2.1137 -0.8803
C -0.9991 -1.5476 1.7647
H -1.9999 -1.1775 1.6284
C 0.8693 -2.7494 2.1192
H -0.1933 2.9540 -0.1898
O 0.5483 0.5975 -3.3429
H 1.0937 0.9760 1.1095
C -0.3420 -0.4829 -3.4255
H 1.5047 2.5411 -1.9934
C 1.2266 -1.4538 1.8250
C -0.5766 0.7818 -0.2165
C 0.0517 0.6609 1.1784
C -0.5474 -2.8086 2.0795
H -1.7160 1.2221 2.2891
H 2.1926 -0.9851 1.7509
SMILES: C[C@H]([C@H]1CN[C@@H]2OCO[C@H]12)n1cccc1

37
C11H22N2O2
C 2.4844 -1.5265 0.7958
H -0.7127 2.1684 -2.8386
H 0.9484 0.5084 -0.1966
C -1.4073 0.9615 -1.1823
C 2.3642 -1.0397 2.2334
C 1.1271 -1.5909 0.1052
H 1.2666 -1.8408 -0.9459
O 3.8382 0.3889 0.5043
C 0.3489 -0.2841 0.2624
C -1.0030 -0.3653 -0.4839
C -2.8070 0.8276 -1.7856
C 0.2570 0.0435 1.7598
C -0.4372 1.2419 -2.3328
H 1.8944 -1.8543 2.7922
H 2.9880 -2.4913 0.7442
H -2.9759 -1.2239 -0.1836
H -2.4234 -0.2513 1.1765
H -0.4690 0.4358 -3.0680
H -0.2852 0.9716 1.9280
H -2.0581 1.9895 0.6292
H 0.5933 1.3483 -1.9953
H 2.0670 0.9443 2.0298
H -0.8573 -1.0779 -1.3052
H -1.7550 -1.8553 0.9032
H -3.5771 0.7666 -1.0176
C -2.1027 -0.9503 0.4037
H -3.0268 1.6967 -2.4069
O 3.5943 -0.9566 -1.1722
H 0.5679 -2.4096 0.5674
C -1.4024 2.1544 -0.2267
H -0.4001 2.3714 0.1435
N 1.5597 0.1544 2.4074
H -2.8797 -0.0616 -2.4148
H -1.7580 3.0444 -0.7479
H 3.3496 -0.8727 2.6619
N 3.3823 -0.6179 -0.0192
H -0.2940 -0.7473 2.2750
SMILES: C[C@H]([C@H]1CNC[C@H]([N+](=O)[O-])C1)C(C)(C)C

37
C11H22N2O2
C 1.7336 1.1800 -0.5386
H 0.1083 -0.5630 1.7501
H -2.7026 -2.2392 -1.7977
C -0.7367 -0.6820 1.0725
H -1.5272 -0.0115 1.4091
H -2.3487 0.0817 -1.0351
C 2.3148 0.6123 0.7559
C -0.3464 -0.3631 -0.3754
C -0.5274 2.0905 0.2963
H -3.2587 -1.6124 0.5430
C 2.1587 2.6449 -0.6615
H 1.6968 3.1169 -1.5309
H 1.9812 0.8394 -2.6690
H 2.1502 -0.4625 0.8347
N -1.9810 -2.0182 -1.1265
H 3.3925 0.7799 0.7807
O -2.5091 -1.6291 3.0726
H 1.8870 1.0921 1.6368
N -1.7196 -2.4046 2.5532
H -1.6067 1.9411 0.2671
H -0.0728 1.3333 -1.6296
H -0.2138 2.0138 1.3377
C 2.3403 0.4264 -1.7246
C -2.4564 -2.2892 0.2185
H 1.8912 3.2219 0.2225
H -0.3338 3.1073 -0.0369
H -0.5047 -2.8425 0.9395
H -2.8208 -3.3144 0.2727
H 2.1018 -0.6364 -1.7079
C -1.2703 -2.1024 1.1547
H 3.2408 2.7060 -0.7822
H 0.4228 -1.0772 -0.6778
H 3.4271 0.5183 -1.7101
C -1.5472 -0.6344 -1.2783
H -1.2628 -0.4776 -2.3186
C 0.1850 1.0730 -0.5954
O -1.2855 -3.4189 3.0786
SMILES: C[C@H]([C@@H]1CNC[C@H]([N+](=O)[O-])C1)C(C)(C)C

58
C20H36N2
N 2.2181 1.7156 1.5051
H 0.7490 0.2967 -1.8972
C -1.1259 2.1362 -2.5805
C 1.1540 2.6213 1.9193
H -2.0340 -2.7840 -2.9071
H -0.7968 -0.6867 -3.2557
H -0.6596 -2.0337 0.7539
H 0.5688 3.9552 3.5057
H 1.0648 2.4548 5.4057
H -2.3993 -0.6075 0.3037
H -3.0592 0.4695 -1.5928
H 0.9606 1.6073 -0.7576
C -2.8260 -2.2595 -0.9610
H -1.7631 3.0080 -2.4352
C 2.8035 -0.5989 -0.3570
H 0.3280 -1.9738 -2.1170
H 2.2581 3.4801 3.5382
H 3.7159 -1.0369 0.0507
H -1.0788 1.2805 -4.6145
C -0.7920 -3.6645 -1.3987
C -1.7497 -0.1758 -3.1195
H 1.6348 -1.6092 1.1177
C -1.0894 1.2584 -1.3149
H 1.0653 -2.7934 -0.7566
H 1.1860 3.4890 1.2560
H -3.0568 -2.8018 -0.0386
C 1.2438 3.1047 3.3657
C 1.7062 -0.5952 0.7049
C 0.9047 2.0431 4.4079
H 0.1899 2.1422 1.7413
C 0.3066 -0.2344 0.1557
H -2.7986 -4.1106 -2.0577
H -0.3171 -4.3590 -2.0938
H 3.1042 2.1040 1.7902
H -0.9216 -4.2007 -0.4530
C -0.5388 -1.4742 -0.1849
H -2.6886 1.5629 -3.9822
H -3.7811 -1.9169 -1.3681
C -1.6838 1.2374 -3.7102
H -0.1278 2.5080 -2.8151
C 1.3331 -0.0158 3.1443
H 3.1791 0.0043 2.1065
N 1.6214 0.7800 4.3258
H -0.1602 1.8053 4.3382
C 0.3188 0.7596 -1.0041
H 2.6177 0.9230 4.4295
H 2.5250 -1.1705 -1.2401
H -2.5183 -0.7842 -3.5942
C -1.9599 -1.0467 -0.6007
H 1.5063 -1.0697 3.3773
H -0.2469 0.2565 0.9648
C -2.0310 0.0866 -1.6351
C 2.1479 0.3003 1.8817
H 3.0296 0.4206 -0.6674
H 0.2630 0.0785 2.9473
H -1.4531 1.8085 -0.4414
C 0.1097 -2.4569 -1.1621
C -2.1565 -3.2380 -1.9229
SMILES: C[C@H]([C@H]1C[C@H]2CCC[C@H]2[C@H]2CCCC[C@H]21)[C@@H]1CNCCCN1